Bonds broken and formed, calculated (gas phase, 298.15 K, bond dissociation enthalpies in kJ/mol, ±2 kJ/mol)

C#Cc1nccc(C(C)(C)C)n1 + OO -> CC(C)(C)c1ccnc(O)n1 + C#CO; broken C-C in C#Cc1nccc(C(C)(C)C)n1 555, O-O in OO 210; formed C-O in CC(C)(C)c1ccnc(O)n1 492, C-O in C#CO 512; ΔH 765 - 1004 = -239 kJ/mol

C#Cc1nccc(C(F)(F)F)n1 + S -> C#Cc1nccc(S)n1 + FC(F)F; broken C-C in C#Cc1nccc(C(F)(F)F)n1 426, S-H in S 380; formed C-S in C#Cc1nccc(S)n1 357, C-H in FC(F)F 446; ΔH 806 - 803 = 3 kJ/mol

C#Cc1nccc(CO)n1 + ClCl -> C#Cc1ncc(Cl)c(CO)n1 + Cl; broken C-H in C#Cc1nccc(CO)n1 481, Cl-Cl in ClCl 242; formed C-Cl in C#Cc1ncc(Cl)c(CO)n1 408, H-Cl in Cl 431; ΔH 723 - 839 = -116 kJ/mol

C#Cc1nccc(S)n1 + F -> C#CF + Sc1ccncn1; broken C-C in C#Cc1nccc(S)n1 556, F-H in F 570; formed C-F in C#CF 542, C-H in Sc1ccncn1 456; ΔH 1126 - 998 = 128 kJ/mol

C=C(C)c1ccnc(C(C)(C)C)n1 + Cl -> CC(C)(C)Cl + C=C(C)c1ccncn1; broken C-C in C=C(C)c1ccnc(C(C)(C)C)n1 412, Cl-H in Cl 431; formed C-Cl in CC(C)(C)Cl 357, C-H in C=C(C)c1ccncn1 453; ΔH 843 - 810 = 33 kJ/mol

C=C(C)c1ccnc(CC)n1 + C -> CC + C=Cc1ccnc(CC)n1; broken C-C in C=C(C)c1ccnc(CC)n1 408, C-H in C 438; formed C-C in CC 377, C-H in C=Cc1ccnc(CC)n1 447; ΔH 846 - 824 = 22 kJ/mol